Geometry and vibrations of NS(=O)(=O)C1NCCCN1, C4H11N3O2S, calculated (gas phase, Å, at the energy minimum):

Frequencies (harmonic, cm-1): 93, 107, 148, 235, 253, 272, 291, 355, 384, 440, 472, 479, 504, 583, 616, 733, 810, 820, 864, 868, 916, 920, 955, 963, 1083, 1106, 1120, 1128, 1159, 1180, 1186, 1216, 1272, 1287, 1328, 1337, 1379, 1404, 1410, 1418, 1468, 1479, 1510, 1514, 1519, 1613, 2902, 2957, 2963, 3058, 3099, 3101, 3113, 3512, 3523, 3524, 3614
Zero-point energy: 464 kJ/mol
Entropy at 298.15 K (vibrations below 60 cm^-1 counted as 60): 398.9 J/(mol K)
Rotational constants (GHz): 2.377, 0.837, 0.735

21
NS(=O)(=O)C1NCCCN1
N 0.6703 0.1325 0.9700
C 1.1015 1.4546 0.5115
H 0.3265 3.0267 -0.7349
H -0.8659 -0.8437 -1.7070
H 1.3923 -0.3011 1.5329
C 0.0063 2.0593 -0.3483
O 0.7779 -2.7549 1.4529
H 1.2777 -1.0203 -0.7210
H -1.3079 -1.3074 2.1605
S -0.2170 -2.3013 0.5354
H -1.1397 1.4864 -2.0920
C -0.3052 1.1185 -1.4982
N -1.5469 -1.9310 1.3995
N -0.6753 -0.1907 -0.9564
H -0.8897 2.2045 0.2552
C 0.3787 -0.7458 -0.1389
H -2.2494 -1.5154 0.8002
H 1.2974 2.0691 1.3881
H 0.5738 1.0522 -2.1554
O -0.6347 -3.0905 -0.5780
H 2.0292 1.3981 -0.0759